Electron affinities of radicals, calculated (isolated molecules, 298.15 K, ±0.6 kcal/mol)

radical,anion,electron affinity (kcal/mol)
[C]#CC1CCN(Cc2ccccc2)CC1,[C-]#CC1CCN(Cc2ccccc2)CC1,68.5